**Calculated bonds broken and formed (isolated molecules, 298.15 K, bond dissociation enthalpies in kJ/mol, from a machine-learned potential, ±2 kJ/mol)**

OCCc1cc2cccnc2cn1 + CCl -> CCc1cc2cccnc2cn1 + OCCl
Broken: C-C in OCCc1cc2cccnc2cn1 323, C-Cl in CCl 350
Formed: C-C in CCc1cc2cccnc2cn1 326, C-Cl in OCCl 348
ΔH = 673 - 674 = -1 kJ/mol

COCCC(=O)C[SiH3] + C -> CC[SiH3] + COCCC=O
Broken: C-C in COCCC(=O)C[SiH3] 351, C-H in C 438
Formed: C-C in CC[SiH3] 362, C-H in COCCC=O 375
ΔH = 789 - 737 = 52 kJ/mol

CN(C)C=NC(=O)Cc1ccncc1 + F -> FCc1ccncc1 + CN(C)C=NC=O
Broken: C-C in CN(C)C=NC(=O)Cc1ccncc1 308, F-H in F 570
Formed: C-F in FCc1ccncc1 416, C-H in CN(C)C=NC=O 378
ΔH = 878 - 794 = 84 kJ/mol

COC(=O)C=CCN + S -> NCC=CC(=O)OCS + [H][H]
Broken: C-H in COC(=O)C=CCN 414, S-H in S 380
Formed: C-S in NCC=CC(=O)OCS 308, H-H in [H][H] 435
ΔH = 794 - 743 = 51 kJ/mol